## Calculated isomers (gas phase, 298.15 K)

### C4H7NO3 (±0.008 eV)

isomer: relative enthalpy (eV)
O=C(O)C/C=N\CO: 0.118
O=C(O)C/C=N/CO: 0.000

### C4H6BrNO (±0.014 eV)

NC(=O)/C=C/CBr: 0.000
CO/N=C/C=C\Br: 2.590
NCC(=O)/C=C/Br: 0.863

### C11H20Si (±0.02 eV)

C[Si](C)(C)[C@@H]1C=C(C2CCC2)C1: 1.438
C[Si](C)(C)C1=CCC[C@@H]1C1CC1: 0.473
C=C(C)C1=CCC[C@@H]1[Si](C)(C)C: 0.000
C=C(C)/C(=C/[Si](C)(C)C)C1CC1: 1.104
C=CC/C=C(\C1CC1)[Si](C)(C)C: 1.329

### C5H11NO2 (±0.016 eV)

CC(=O)C[C@@H](N)CO: 0.646
CC[C@@H](CO)C(N)=O: 0.000
CC(=O)N(C)CCO: 0.511
CC(C)OC(=O)CN: 0.189
CC(=O)[C@@H](O)N(C)C: 0.988

### C12H22 (±0.01 eV)

CC(C)[C@H]1CC[C@@H](C2CC2)CC1: 0.062
CC(C)[C@H]1CC[C@H](C2CC2)CC1: 0.000

### C12H21N3O3 (±0.012 eV)

CC(=O)N[C@@]12CC[C@@]1(NC(C)=O)[C@H](O)CCCN2: 0.114
CC(=O)N[C@@]12CC[C@]1(NC(C)=O)[C@H](O)CCCN2: 0.065
CC(=O)N[C@@]12CC[C@@]1(NC(C)=O)[C@@H](O)CCCN2: 0.015
CC(=O)N[C@@]12CC[C@]1(NC(C)=O)[C@@H](O)CCCN2: 0.000

### C8H9NO (±0.02 eV)

CO/C=C/c1ccncc1: 0.864
CCc1cc(C=O)ccn1: 0.000
NCc1ccccc1C=O: 0.035
C[C@@H](N=O)c1ccccc1: 1.938
C#Cc1nc(C(C)C)co1: 1.840
C=Cc1coc2c1NCC2: 1.662

### C5H10BrNO2 (±0.018 eV)

COC(=O)[C@@H](CN)CBr: 0.613
CCC[C@@H](Br)C[N+](=O)[O-]: 3.223
NC(=O)C[C@@H](O)CCBr: 0.000
CN(C)[C@@H](CBr)C(=O)O: 0.732
NC[C@@H](Br)CCC(=O)O: 0.032
COC(=O)C[C@@H](Br)CN: 0.546